Deprotonation enthalpies (calculated, isolated molecules, 298.15 K, ±0.019 eV)

N=C(O)Cc1ccco1

{"ion_formed": "N=C([O-])Cc1ccco1", "atom": "O", "deprotonation_enthalpy_ev": 15.023}

N=C(S)CCCO

{"ion_formed": "N=C([S-])CCCO", "atom": "S", "deprotonation_enthalpy_ev": 14.246}
{"ion_formed": "N=C(S)CCC[O-]", "atom": "O", "deprotonation_enthalpy_ev": 15.637}

N=CCB(O)O

{"ion_formed": "N=CCB([O-])O", "atom": "O", "deprotonation_enthalpy_ev": 15.453}